Computed positions (Å) and forces (eV/Å, ±0.009), one bond to hydrogen stretched or pressed. Atoms in the order of the SMILES, hydrogens last

molecule                            bond    relaxed length (Å)  length (Å)  force on H, away from its neighbour (eV/Å)  energy above the relaxed shape (eV)
CC(=O)CN(C=O)Cc1ccc(N)cc1           C4–H19  1.089               1.306       -3.932                                      0.525
C=CC/C=C(\C)N                       C6–H16  1.090               1.418       -4.420                                      0.982
C[Si](C)(C)C(=O)/C=C\[C@H](O)C1CC1  C1–H16  1.090               1.003       3.722                                       0.149

CC(=O)CN(C=O)Cc1ccc(N)cc1

Positions:
C1 -1.426 0.977 1.455
C2 -2.044 0.958 0.086
O3 -2.263 1.963 -0.553
C4 -2.470 -0.393 -0.483
N5 -1.621 -1.517 -0.163
C6 -1.925 -2.309 0.894
O7 -2.859 -2.130 1.652
C8 -0.439 -1.763 -0.981
C9 0.650 -0.750 -0.754
C10 0.700 0.431 -1.491
C11 1.639 1.413 -1.210
C12 2.567 1.230 -0.182
N13 3.548 2.187 0.067
C14 2.534 0.039 0.548
C15 1.584 -0.931 0.264
H16 -0.393 0.632 1.384
H17 -1.957 0.297 2.122
H18 -1.442 1.992 1.839
H19 -2.576 -0.272 -1.779
H20 -3.456 -0.604 -0.063
H21 -1.229 -3.154 1.002
H22 -0.743 -1.763 -2.029
H23 -0.080 -2.763 -0.739
H24 -0.017 0.601 -2.284
H25 1.655 2.328 -1.787
H26 3.302 3.121 -0.216
H27 3.922 2.170 1.001
H28 3.256 -0.125 1.336
H29 1.568 -1.842 0.852

Forces:
C1 -0.023 -0.061 0.037
C2 -0.017 0.076 -0.356
O3 0.019 0.010 0.090
C4 -0.171 0.205 -3.326
N5 0.002 0.146 -0.244
C6 -0.048 -0.057 0.020
O7 -0.007 0.012 0.005
C8 0.003 -0.003 0.026
C9 -0.019 0.021 -0.020
C10 0.012 0.010 -0.004
C11 0.000 -0.053 0.037
C12 -0.009 0.031 -0.032
N13 -0.011 0.002 0.002
C14 -0.014 -0.032 0.013
C15 0.039 0.003 0.025
H16 -0.008 -0.002 -0.004
H17 0.014 0.016 -0.010
H18 -0.009 -0.005 -0.010
H19 0.288 -0.351 3.906
H20 -0.035 -0.007 -0.148
H21 -0.001 0.015 -0.006
H22 -0.021 0.009 0.011
H23 0.007 -0.006 0.009
H24 -0.005 -0.002 0.002
H25 -0.001 0.023 -0.023
H26 0.004 -0.008 -0.004
H27 0.007 0.000 0.007
H28 0.004 0.001 0.005
H29 -0.002 0.009 -0.008

C=CC/C=C(\C)N

Positions:
C1 1.581 -0.734 -1.791
C2 1.871 0.392 -1.142
C3 1.257 0.830 0.162
C4 0.388 -0.192 0.826
C5 -0.951 -0.206 0.832
C6 -1.825 0.786 0.129
N7 -1.684 -1.132 1.593
H8 2.063 -0.976 -2.727
H9 0.857 -1.435 -1.398
H10 2.601 1.072 -1.568
H11 0.708 1.757 -0.009
H12 2.070 1.106 0.840
H13 0.903 -0.992 1.351
H14 -1.257 1.436 -0.528
H15 -2.568 0.264 -0.479
H16 -2.530 1.578 1.070
H17 -2.516 -1.464 1.130
H18 -1.131 -1.908 1.926

Forces:
C1 -0.005 -0.019 -0.002
C2 0.000 0.021 0.015
C3 0.012 -0.006 0.015
C4 0.088 0.038 -0.035
C5 -0.377 0.244 0.176
C6 -1.618 1.832 2.426
N7 0.076 -0.065 0.026
H8 -0.002 -0.005 -0.005
H9 0.000 0.001 -0.007
H10 0.002 -0.002 0.002
H11 -0.013 0.021 0.003
H12 -0.004 -0.009 0.001
H13 -0.019 0.004 -0.035
H14 -0.107 0.198 0.170
H15 -0.160 0.180 0.230
H16 2.172 -2.467 -2.955
H17 -0.023 0.008 0.005
H18 -0.022 0.024 -0.028

C[Si](C)(C)C(=O)/C=C\[C@H](O)C1CC1

Positions:
C1 0.899 3.742 0.787
Si2 1.753 2.113 0.540
C3 2.644 2.031 -1.098
C4 2.928 1.725 1.938
C5 0.389 0.756 0.549
O6 -0.771 1.070 0.825
C7 0.756 -0.642 0.227
C8 -0.096 -1.571 -0.239
C9 -1.572 -1.362 -0.485
O10 -2.276 -1.270 0.741
C11 -2.140 -2.502 -1.289
C12 -3.602 -2.820 -1.222
C13 -2.598 -3.750 -0.591
H14 0.320 3.735 1.710
H15 1.622 4.558 0.839
H16 0.266 3.932 0.033
H17 1.964 2.223 -1.928
H18 3.097 1.051 -1.256
H19 3.440 2.776 -1.139
H20 3.387 0.743 1.817
H21 2.415 1.741 2.900
H22 3.732 2.463 1.976
H23 1.805 -0.897 0.333
H24 0.294 -2.559 -0.461
H25 -1.701 -0.430 -1.046
H26 -1.994 -0.424 1.114
H27 -1.659 -2.633 -2.249
H28 -4.197 -2.225 -0.547
H29 -4.091 -3.138 -2.130
H30 -2.553 -3.751 0.488
H31 -2.408 -4.698 -1.071

Forces:
C1 2.231 -0.642 2.653
Si2 0.033 0.006 0.060
C3 0.021 -0.010 -0.006
C4 0.015 0.013 0.018
C5 0.005 -0.015 -0.006
O6 -0.004 0.002 0.003
C7 -0.019 0.000 -0.014
C8 0.029 0.009 0.016
C9 -0.034 -0.028 -0.014
O10 0.022 0.040 0.014
C11 0.004 0.022 0.022
C12 -0.007 0.009 0.010
C13 -0.004 0.008 0.040
H14 0.056 -0.015 0.051
H15 0.031 -0.032 0.056
H16 -2.349 0.696 -2.802
H17 -0.012 0.002 -0.012
H18 -0.006 0.013 0.004
H19 -0.005 -0.004 0.004
H20 0.009 -0.015 -0.003
H21 -0.001 0.000 -0.011
H22 -0.019 -0.010 -0.007
H23 0.002 -0.002 0.002
H24 0.003 0.000 0.002
H25 -0.001 0.014 -0.007
H26 -0.014 -0.030 -0.007
H27 0.005 -0.004 -0.010
H28 0.008 -0.008 -0.014
H29 0.002 -0.001 0.003
H30 0.000 0.002 -0.032
H31 0.001 -0.020 -0.011